Geometry, computed (isolated molecules, Å, at the energy minimum)

43
C16H19BN3O3P
H 5.3369 -3.1553 2.1854
H -6.9094 2.7220 -6.1471
H -3.2561 1.7313 -1.8052
H 3.7481 -2.0758 6.7223
H 4.8938 0.1358 4.6058
O 0.3491 -0.9769 -2.5182
C 1.5950 -0.9335 0.1559
H -3.3820 0.4388 -5.2801
C 3.8136 0.1797 4.7444
H -0.1835 -0.8988 -3.3253
C -6.1059 2.9484 -4.1668
H 5.1643 -3.2679 3.8453
H -5.0872 2.9764 -2.2802
C -6.1322 2.4289 -5.4568
C -0.1020 0.5463 0.9348
P 3.0407 -1.4735 4.5137
H 5.1538 -2.1768 5.6586
O -1.7356 -0.0518 -3.8776
B -0.2067 -0.2605 -1.5294
H 2.0444 -1.5412 -0.6184
C 3.8612 -1.9785 2.9380
H -0.9996 1.1311 0.7925
H 3.9128 -3.4629 5.6655
N 5.0550 -2.6876 3.0329
C 0.4398 -0.2090 -0.1123
O -1.3881 0.4818 -1.6947
C -5.1488 1.5292 -5.8463
C 0.5423 0.5479 2.1620
C -5.1071 2.5689 -3.2832
C 3.3634 -1.6792 1.7135
N -3.1510 1.3261 -2.7190
H 3.8757 -2.0827 0.8448
H -6.8618 3.6499 -3.8448
N 1.6622 -0.1331 2.4133
C -4.1406 1.1369 -4.9711
H 0.1537 1.1335 2.9865
C 2.1795 -0.8901 1.4316
C -2.0663 0.5322 -2.8654
C 4.0863 -2.3881 5.7339
H 3.5976 0.5243 5.7563
H 3.3759 0.8721 4.0314
C -4.1226 1.6628 -3.6806
H -5.1582 1.1191 -6.8461

Structure: CP(C)/C(N)=C\c1cc(B(O)OC(=O)Nc2ccccc2)ccn1

27
C8H11N6OP
C -1.8348 -0.9370 1.1947
P -0.6188 -2.1436 1.8562
C 0.0027 3.8467 -1.1422
H 0.0434 -4.1883 0.7340
N -0.1167 3.6339 -2.4566
N -0.1478 1.7937 -5.3255
N 0.2760 2.9366 -0.2231
C -0.0508 2.0413 -4.2005
H 1.0392 -0.7851 3.4218
C -0.6906 -3.4082 0.5375
H -1.7593 0.0062 1.7340
C 0.0671 2.3599 -2.7903
H -0.1387 4.8628 -0.7995
N 1.3528 -0.4053 2.5382
O 1.0301 -1.1981 -0.9401
H -1.6811 -3.8618 0.5642
C 0.9455 -0.6110 0.1104
C 0.4416 1.6908 -0.7020
H -2.8307 -1.3427 1.3708
H -1.7139 -0.7597 0.1251
H 2.3526 -0.2649 2.6036
H 1.7243 -2.1444 1.3161
H 0.7370 1.0850 1.2082
C 1.0188 -1.3197 1.4475
H -0.5082 -2.9824 -0.4482
N 0.3443 1.3406 -1.9855
N 0.7159 0.7545 0.2510

Structure: CP(C)[C@H](N)C(=O)Nc1ncnc(C#N)n1

40
C12H26NP
H 4.2530 -0.6549 -0.5499
H 3.3472 0.8628 -0.5763
C -0.8796 -1.6023 0.2758
C -1.6897 0.8440 0.2095
H -2.3135 0.4270 2.2722
H -3.1209 -0.5902 1.0786
C 0.4840 0.0708 -1.0066
H -1.3996 -1.8702 2.3647
H 1.4560 1.5412 -2.0472
C 0.6702 -1.3363 2.0815
C -2.7218 0.4055 1.2616
C -0.4295 -0.1079 0.2404
H -3.5605 1.1019 1.2373
H -0.2905 -2.1796 -0.4355
H 3.2303 -0.2343 0.8191
H -0.4383 -3.1957 1.7131
H -3.2955 1.3722 -1.1302
H -0.7821 2.7744 -0.2586
H -1.7296 1.2386 -1.9265
H 1.2702 0.6764 1.4246
H -1.9212 -1.7277 -0.0085
H 1.5379 -1.7657 1.5777
C 0.3726 0.0709 1.5599
H 1.2958 1.8674 -0.4648
H -0.2363 0.5899 2.2988
H 3.3662 -1.3708 -3.0213
H -2.3055 2.8638 0.6231
H 0.8676 -1.3492 3.1534
H 1.6773 -1.2053 -3.4923
C -2.3676 0.7990 -1.1616
H -0.8373 2.4186 1.4747
P 1.9579 -1.1264 -1.0749
H -0.1044 -0.2755 -1.8642
H -2.6202 -0.2209 -1.4561
N 0.8199 1.4666 -1.2639
C 3.3125 -0.1827 -0.2650
C -1.3681 2.3127 0.5280
C 2.4462 -0.8219 -2.8223
H 2.6282 0.2300 -3.0533
C -0.5810 -2.1162 1.6854

Structure: CP(C)[C@H](N)C1(C(C)(C)C)CCCC1

23
C7H11N4P
N 1.4676 1.2295 0.1616
H -3.2241 -0.8241 -0.2697
H -0.7458 0.9673 2.4416
H 2.1456 3.0715 -0.6964
N 1.3873 -1.1096 1.6424
H 0.5431 -1.9554 -0.1564
P -1.2564 -0.9922 1.0979
N 1.3481 1.6144 -2.0160
C 0.8585 0.3569 -1.7246
C -2.1632 -0.9389 -0.4898
H 1.0174 -1.7726 2.3121
H 1.6854 1.3274 1.1391
C -1.4060 0.7655 1.5990
C 1.7067 2.1027 -0.8568
H -2.0298 -1.8732 -1.0330
H -1.8443 -0.1114 -1.1241
C 0.5104 -1.0542 0.4670
H -2.4303 0.9346 1.9300
N -0.0071 -1.3148 -3.4895
H 2.3098 -1.4332 1.3775
C 0.3876 -0.5418 -2.7218
C 0.9220 0.0980 -0.3730
H -1.1825 1.4535 0.7830

Structure: CP(C)[C@H](N)c1[nH]cnc1C#N

23
C6H10N5OP
N -3.3161 -0.3122 -1.9264
C -2.3792 0.3610 -1.1771
H 1.2872 0.6378 -1.8519
C -3.5845 -1.6119 -1.7482
P 1.6652 -0.6779 0.1671
H 3.1474 0.6992 1.5599
N -1.1202 1.8067 -0.2515
N -2.1954 1.6317 -1.1453
H -0.4910 -1.4730 1.8619
N -3.8126 -2.7400 -1.6121
C 2.0661 0.5962 -1.0919
O -1.5511 -0.3587 -0.4095
H -0.8121 -0.1395 2.7558
H 0.7271 1.1704 1.4665
H 3.9407 -0.7809 0.9828
H -3.9618 0.2556 -2.4481
N -0.1047 -0.5999 2.1979
C 0.3117 0.2380 1.0804
H 2.1836 1.5879 -0.6534
C -0.7779 0.6344 0.1520
C 3.0111 -0.3665 1.3705
H 2.9963 0.3125 -1.5833
H 2.7700 -0.8707 2.3040

Structure: CP(C)[C@H](N)c1nnc(NC#N)o1